## Conformers, calculated (gas phase, atoms numbered as in the SMILES, hydrogens last, ±0.4 kJ/mol)

### FC(F)(F)O[C@]12CC[C@H]1[C@@H](/C=C\c1cnncn1)CS2

conformer,shape,relative energy (kJ/mol)
1,F1-C2-O5-C6 80°; C2-O5-C6-C7 -55°; C9-C10-C11-C12 -146°; C11-C12-C13-C14 162°,0.0
2,F1-C2-O5-C6 -163°; C2-O5-C6-C7 -55°; C9-C10-C11-C12 -92°; C11-C12-C13-C14 -164°,0.5
3,F1-C2-O5-C6 -158°; C2-O5-C6-C7 172°; C9-C10-C11-C12 -148°; C11-C12-C13-C14 164°,1.6
4,F1-C2-O5-C6 -158°; C2-O5-C6-C7 173°; C9-C10-C11-C12 -95°; C11-C12-C13-C14 -162°,1.6
5,F1-C2-O5-C6 -73°; C2-O5-C6-C7 146°; C9-C10-C11-C12 -147°; C11-C12-C13-C14 163°,3.3

### FC(F)(F)O[C@]12CC[C@@H]1[C@H](/C=C/c1cnncn1)CS2

conformer,shape,relative energy (kJ/mol)
1,F1-C2-O5-C6 -148°; C2-O5-C6-C7 -66°; C9-C10-C11-C12 112°; C11-C12-C13-C14 176°,0.0
2,F1-C2-O5-C6 25°; C2-O5-C6-C7 -89°; C9-C10-C11-C12 121°; C11-C12-C13-C14 -180°,0.0
3,F1-C2-O5-C6 -28°; C2-O5-C6-C7 -65°; C9-C10-C11-C12 118°; C11-C12-C13-C14 3°,0.5
4,F1-C2-O5-C6 26°; C2-O5-C6-C7 -90°; C9-C10-C11-C12 119°; C11-C12-C13-C14 -1°,0.9

### FC(F)(F)O[C@]12CC[C@H]1CC[C@@H]2COc1ccc[nH]1

conformer,shape,relative energy (kJ/mol)
1,F1-C2-O5-C6 -47°; C2-O5-C6-C7 84°; C11-C12-C13-O14 60°; C12-C13-O14-C15 179°; C13-O14-C15-C16 3°,0.0
2,F1-C2-O5-C6 -153°; C2-O5-C6-C7 -54°; C11-C12-C13-O14 59°; C12-C13-O14-C15 79°; C13-O14-C15-C16 4°,0.7
3,F1-C2-O5-C6 -47°; C2-O5-C6-C7 84°; C11-C12-C13-O14 58°; C12-C13-O14-C15 79°; C13-O14-C15-C16 5°,2.1
4,F1-C2-O5-C6 73°; C2-O5-C6-C7 84°; C11-C12-C13-O14 -61°; C12-C13-O14-C15 -174°; C13-O14-C15-C16 -9°,2.1
5,F1-C2-O5-C6 -28°; C2-O5-C6-C7 -51°; C11-C12-C13-O14 166°; C12-C13-O14-C15 174°; C13-O14-C15-C16 9°,2.1

### FC(F)(F)O[C@]12CC[C@@H]1CC[C@H]2COc1ccc[nH]1

conformer,shape,relative energy (kJ/mol)
1,F1-C2-O5-C6 -151°; C2-O5-C6-C7 -64°; C11-C12-C13-O14 -179°; C12-C13-O14-C15 -176°; C13-O14-C15-C16 0°,0.0
2,F1-C2-O5-C6 28°; C2-O5-C6-C7 -90°; C11-C12-C13-O14 -179°; C12-C13-O14-C15 -176°; C13-O14-C15-C16 1°,1.1
3,F1-C2-O5-C6 -31°; C2-O5-C6-C7 -64°; C11-C12-C13-O14 56°; C12-C13-O14-C15 179°; C13-O14-C15-C16 -3°,3.5
4,F1-C2-O5-C6 147°; C2-O5-C6-C7 -89°; C11-C12-C13-O14 179°; C12-C13-O14-C15 76°; C13-O14-C15-C16 9°,4.0
5,F1-C2-O5-C6 -30°; C2-O5-C6-C7 -65°; C11-C12-C13-O14 -63°; C12-C13-O14-C15 -180°; C13-O14-C15-C16 -1°,4.4